## Computed geometry and vibrations (isolated molecules, Å, at the energy minimum)

### C=C[C@@H]1CC[C@H](S(=O)(=O)CC)[C@H]1C(N)=O, C10H17NO3S

Harmonic vibrations (cm^-1): 32, 37, 49, 74, 88, 141, 154, 179, 196, 213, 220, 247, 264, 283, 329, 369, 395, 418, 434, 463, 501, 516, 576, 599, 645, 655, 678, 695, 740, 767, 795, 881, 906, 937, 944, 954, 995, 999, 1006, 1029, 1037, 1058, 1084, 1090, 1111, 1122, 1148, 1163, 1196, 1211, 1244, 1259, 1271, 1281, 1311, 1316, 1321, 1339, 1344, 1350, 1355, 1402, 1417, 1423, 1458, 1460, 1489, 1508, 1508, 1512, 1642, 1692, 1756, 3028, 3045, 3055, 3057, 3058, 3068, 3086, 3108, 3120, 3124, 3134, 3149, 3149, 3159, 3240, 3542, 3708
Zero-point energy: 7.322 eV
Entropy at 298.15 K (vibrations below 60 cm^-1 counted as 60): 529.7 J/(mol K)
Rotational constants (GHz): 0.809, 0.420, 0.342

32
C=C[C@@H]1CC[C@H](S(=O)(=O)CC)[C@H]1C(N)=O
C 2.4788 3.2812 -0.5949
C 1.9342 2.2971 -1.3087
C 0.6160 1.6486 -1.0263
C -0.1536 2.1388 0.1930
C -1.2416 1.0806 0.3578
C -0.5412 -0.2460 0.0051
S -0.0753 -1.1701 1.4577
O 0.6689 -2.3264 1.0163
O 0.5302 -0.2730 2.3996
C -1.5961 -1.7559 2.1631
C -2.3511 -2.7297 1.2754
C 0.7515 0.1397 -0.7695
C 0.9267 -0.6745 -2.0452
N 1.2275 -1.9767 -1.8431
O 0.7966 -0.1817 -3.1520
H 1.9845 3.7042 0.2688
H 3.4407 3.6930 -0.8631
H 2.4606 1.9107 -2.1746
H -0.0109 1.7565 -1.9173
H -0.5586 3.1410 0.0645
H 0.4928 2.1344 1.0722
H -1.6790 1.0759 1.3549
H -2.0451 1.2485 -0.3600
H -1.1702 -0.9168 -0.5804
H -1.2558 -2.2257 3.0869
H -2.1818 -0.8776 2.4294
H -1.7049 -3.5504 0.9735
H -3.1986 -3.1378 1.8221
H -2.7373 -2.2426 0.3820
H 1.6216 -0.0316 -0.1291
H 1.3128 -2.5719 -2.6462
H 1.2577 -2.3617 -0.9119

### CO[C@@H]1COC(=O)[C@H]1C1CCC1, C9H14O3

Harmonic vibrations (cm^-1): 55, 68, 110, 127, 143, 164, 199, 212, 275, 309, 390, 436, 464, 538, 621, 687, 737, 772, 797, 822, 863, 883, 916, 942, 962, 982, 987, 1019, 1060, 1086, 1114, 1122, 1151, 1159, 1188, 1205, 1205, 1227, 1238, 1252, 1263, 1270, 1274, 1281, 1295, 1313, 1337, 1381, 1390, 1418, 1483, 1488, 1494, 1504, 1512, 1517, 1523, 1839, 3001, 3014, 3040, 3051, 3061, 3070, 3075, 3075, 3096, 3111, 3128, 3141, 3149, 3150
Zero-point energy: 6.089 eV
Entropy at 298.15 K (vibrations below 60 cm^-1 counted as 60): 443.3 J/(mol K)
Rotational constants (GHz): 1.415, 0.702, 0.616

26
CO[C@@H]1COC(=O)[C@H]1C1CCC1
C -1.6065 -2.1942 2.0261
O -2.0381 -1.6714 0.7883
C -1.3817 -0.4689 0.4480
C -2.1001 0.1168 -0.7590
O -1.4128 -0.3723 -1.9178
C -0.1942 -0.8584 -1.5796
O 0.5608 -1.3072 -2.3929
C 0.0313 -0.6947 -0.0877
C 0.9667 0.4777 0.1953
C 0.7315 1.8509 -0.4829
C 2.2651 2.0208 -0.5417
C 2.3928 0.4882 -0.3963
H -2.1915 -3.0888 2.2145
H -1.7769 -1.4734 2.8315
H -0.5467 -2.4609 2.0122
H -1.3964 0.2180 1.3011
H -2.0602 1.2052 -0.7651
H -3.1298 -0.2241 -0.8059
H 0.4709 -1.6128 0.3003
H 1.0189 0.6154 1.2781
H 0.1479 2.5953 0.0558
H 0.3206 1.7287 -1.4863
H 2.6848 2.4811 -1.4320
H 2.6398 2.5377 0.3402
H 3.1948 0.0939 0.2236
H 2.4089 -0.0027 -1.3676

### C1CC1N1CCN(C2CC2)CC1, C10H18N2

Harmonic vibrations (cm^-1): 59, 77, 120, 150, 151, 207, 276, 280, 288, 418, 425, 444, 469, 477, 521, 577, 762, 768, 803, 817, 838, 839, 872, 885, 912, 931, 981, 1011, 1017, 1025, 1048, 1049, 1074, 1074, 1079, 1085, 1093, 1139, 1139, 1146, 1188, 1202, 1202, 1210, 1223, 1223, 1241, 1254, 1257, 1302, 1308, 1334, 1363, 1393, 1407, 1411, 1420, 1437, 1459, 1459, 1489, 1493, 1500, 1508, 1514, 1514, 2935, 2938, 2945, 2949, 3055, 3055, 3081, 3082, 3084, 3086, 3148, 3148, 3153, 3154, 3238, 3238, 3249, 3250
Zero-point energy: 7.403 eV
Entropy at 298.15 K (vibrations below 60 cm^-1 counted as 60): 429.7 J/(mol K)
Rotational constants (GHz): 3.071, 0.442, 0.407

30
C1CC1N1CCN(C2CC2)CC1
C 0.3311 -0.9798 -3.7440
C -1.1090 -1.3359 -3.4741
C -0.0900 -1.4380 -2.3832
N -0.1372 -0.4567 -1.3427
C -1.1061 -0.8187 -0.3170
C -1.1735 0.2642 0.7395
N 0.1384 0.4568 1.3426
C 0.0916 1.4383 2.3832
C -0.3342 0.9804 3.7427
C 1.1078 1.3321 3.4763
C 1.1072 0.8196 0.3170
C 1.1747 -0.2625 -0.7402
H 0.9186 -1.6513 -4.3506
H 0.5636 0.0693 -3.8442
H -1.4979 -2.2486 -3.8980
H -1.8083 -0.5172 -3.3995
H 0.2147 -2.4419 -2.0850
H -2.0800 -0.9410 -0.7916
H -0.8357 -1.7720 0.1643
H -1.5361 1.1955 0.2758
H -1.8743 -0.0210 1.5243
H -0.2091 2.4430 2.0839
H -0.9206 1.6537 4.3487
H -0.5701 -0.0682 3.8415
H 1.8046 0.5114 3.4023
H 1.4983 2.2432 3.9026
H 2.0810 0.9407 0.7916
H 0.8371 1.7736 -0.1631
H 1.5393 -1.1933 -0.2773
H 1.8743 0.0241 -1.5256

### COC(=O)c1cc(Cl)oc1SC, C7H7ClO3S

Harmonic vibrations (cm^-1): 40, 88, 91, 93, 140, 147, 163, 188, 218, 260, 287, 296, 348, 374, 444, 552, 612, 628, 656, 733, 789, 814, 834, 957, 979, 981, 1000, 1093, 1103, 1186, 1191, 1212, 1226, 1296, 1365, 1420, 1475, 1480, 1489, 1496, 1509, 1558, 1613, 1763, 3063, 3067, 3149, 3160, 3163, 3182, 3287
Zero-point energy: 3.611 eV
Entropy at 298.15 K (vibrations below 60 cm^-1 counted as 60): 471.5 J/(mol K)
Rotational constants (GHz): 0.864, 0.523, 0.327

19
COC(=O)c1cc(Cl)oc1SC
C -0.4902 -3.7501 0.0858
O -0.2047 -2.5032 -0.5574
C -0.2403 -1.4415 0.2648
O -0.4887 -1.5117 1.4465
C 0.0541 -0.1983 -0.4332
C 0.3577 0.0275 -1.8193
C 0.5466 1.3573 -1.9295
Cl 0.9312 2.3566 -3.2394
O 0.3873 1.9906 -0.7265
C 0.0866 1.0249 0.1802
S -0.1860 1.4712 1.8292
C 0.0881 3.2498 1.6994
H -1.4841 -3.7290 0.5246
H 0.2395 -3.9470 0.8666
H -0.4300 -4.4994 -0.6945
H 0.4214 -0.7043 -2.6027
H -0.6312 3.7088 1.0285
H 1.0997 3.4660 1.3702
H -0.0571 3.6318 2.7066